Calculated positions (Å) and forces (eV/Å, ±0.009), distorted molecules. Atoms in the order of the SMILES, hydrogens last

N#C[C@@](N)(CCF)Oc1ccccc1:

Energy above the relaxed shape: 6.865 eV

atom x y z Fx Fy Fz
N1 2.525 -0.116 1.560 -6.689 4.664 -8.718
C2 1.755 0.407 0.564 9.198 -5.972 11.511
C3 0.876 0.765 -0.476 -2.676 -1.605 3.403
N4 0.013 1.671 0.203 -1.552 3.635 -4.263
C5 1.663 1.181 -1.586 5.326 3.263 4.171
C6 2.355 2.572 -1.258 0.165 0.349 1.461
F7 1.364 3.618 -1.419 1.577 -1.313 -0.327
O8 0.256 -0.432 -0.862 -2.084 -1.483 -0.990
C9 -0.755 -1.017 -0.019 7.809 -2.778 1.695
C10 -0.118 -2.062 0.898 -16.599 6.116 -1.800
C11 -1.156 -2.751 1.642 2.460 -0.168 1.126
C12 -2.468 -2.424 1.541 -0.723 2.871 -2.902
C13 -2.923 -1.297 0.482 -1.375 -7.055 7.453
C14 -2.046 -0.652 -0.177 3.071 -0.156 -0.315
H15 -0.706 1.318 0.809 0.183 -0.719 0.044
H16 -0.477 2.164 -0.655 0.711 -0.687 2.669
H17 2.474 0.492 -1.628 0.243 -0.716 -1.078
H18 1.089 1.369 -2.321 -3.564 0.604 -5.928
H19 3.289 2.728 -1.880 -1.541 0.212 0.267
H20 2.706 2.676 -0.154 -0.754 -0.443 -1.864
H21 0.694 -2.416 0.926 11.649 -3.796 -0.125
H22 -0.809 -3.490 2.446 -0.648 0.885 -1.428
H23 -3.175 -2.961 2.147 -0.478 0.243 -0.129
H24 -3.929 -1.256 0.645 -2.602 0.976 -0.812
H25 -2.207 -0.072 -0.957 -1.101 3.074 -3.123

Fc1ccc(C[C@@H](S)Cl)cc1:

Energy above the relaxed shape: 1.386 eV

atom x y z Fx Fy Fz
F1 -3.314 -2.144 -0.039 0.920 -0.050 0.070
C2 -2.032 -1.588 -0.063 -5.066 -1.011 -0.029
C3 -1.774 -0.888 -1.164 3.975 0.706 1.155
C4 -0.488 -0.295 -1.164 -2.680 1.683 -4.683
C5 0.368 -0.233 -0.162 0.363 -3.587 4.233
C6 1.728 0.293 -0.272 -1.330 2.938 2.731
C7 1.678 1.808 0.364 2.378 -0.752 -1.320
S8 0.642 2.962 -0.516 -0.339 -0.240 0.218
Cl9 1.507 1.798 2.133 -0.301 -0.138 0.003
C10 -0.035 -1.007 1.039 -2.493 0.607 -2.458
C11 -1.365 -1.616 1.084 5.515 1.196 1.395
H12 -2.419 -0.879 -1.946 -1.623 0.160 -2.186
H13 -0.265 0.289 -2.093 0.079 -0.644 0.750
H14 2.343 -0.199 0.458 0.776 -0.496 -0.416
H15 2.064 0.426 -1.267 0.598 -0.237 -0.801
H16 2.737 2.161 0.202 -1.167 0.007 0.138
H17 -0.500 2.251 -0.369 0.247 0.203 -0.049
H18 0.595 -1.099 1.872 0.758 0.021 0.926
H19 -1.607 -2.154 1.966 -0.612 -0.367 0.322

C#C/C(=C\S)C1CC1:

Energy above the relaxed shape: 0.165 eV

atom x y z Fx Fy Fz
C1 -1.771 0.795 2.143 -2.327 0.528 2.315
C2 -0.905 0.668 1.354 2.940 -0.371 -2.660
C3 0.149 0.485 0.374 -0.961 0.123 0.616
C4 0.723 1.536 -0.232 0.538 -0.800 -0.379
S5 0.401 3.190 0.024 -0.335 0.868 0.263
C6 0.485 -0.913 0.071 0.238 -0.965 -1.414
C7 1.005 -1.320 -1.313 -0.558 -0.129 1.083
C8 -0.383 -1.728 -0.882 -0.567 1.057 -0.408
H9 -2.500 0.971 2.894 -0.059 -0.100 -0.058
H10 1.504 1.341 -0.974 -0.283 0.152 0.288
H11 -0.554 3.022 0.966 0.212 0.018 -0.212
H12 0.893 -1.489 0.878 0.128 -0.095 0.393
H13 1.105 -0.573 -2.052 -0.079 0.708 -0.573
H14 1.777 -2.062 -1.367 0.083 -0.293 0.145
H15 -0.558 -2.766 -0.674 -0.020 -0.190 0.195
H16 -1.262 -1.199 -1.331 1.051 -0.509 0.404